## Bond strengths of COC(=O)C1CC(C(C)C)C(=O)O1 (calculated, gas phase, 298.15 K, from a machine-learned potential, ±2 kJ/mol)

bond: radicals formed, bond dissociation enthalpy (kJ/mol)
C-C: COC(=O)C1C[CH]C(=O)O1 + isopropyl radical (C[CH]C), 352
C-C: C[CH]C1CC(C(=O)OC)OC1=O + methyl radical ([CH3]), 369
C-H: COC(=O)[C]1CC(C(C)C)C(=O)O1 + hydrogen atom ([H]), 371
C-C: CO[C]=O + CC(C)C1C[CH]OC1=O, 372
C-O: methyl radical ([CH3]) + CC(C)C1CC(C([O])=O)OC1=O, 374
C-H: COC(=O)C1C[C](C(C)C)C(=O)O1 + hydrogen atom ([H]), 386
C-H: COC(=O)C1CC([C](C)C)C(=O)O1 + hydrogen atom ([H]), 409
C-H: COC(=O)C1[CH]C(C(C)C)C(=O)O1 + hydrogen atom ([H]), 415
C-H: [CH2]OC(=O)C1CC(C(C)C)C(=O)O1 + hydrogen atom ([H]), 421
C-O: methoxy radical (C[O]) + CC(C)C1CC([C]=O)OC1=O, 422
C-H: [CH2]C(C)C1CC(C(=O)OC)OC1=O + hydrogen atom ([H]), 429